## Bond strengths, calculated (isolated molecules, 298.15 K, ±2 kJ/mol)

### C#CC1CCC(=O)C(F)C1

| bond | radicals formed | bond dissociation enthalpy (kJ/mol) |
| --- | --- | --- |
| C-C | [C]#C + O=C1CC[CH]CC1F | 519 |
| C-F | C#CC1C[CH]C(=O)CC1 + [F] | 431 |
| C-H | [C]#CC1CCC(=O)C(F)C1 + [H] | 558 |
| C-H | C#C[C]1CCC(=O)C(F)C1 + [H] | 368 |
| C-H | C#CC1[CH]CC(=O)C(F)C1 + [H] | 418 |
| C-H | C#CC1C[CH]C(=O)C(F)C1 + [H] | 386 |
| C-H | C#CC1CCC(=O)[C](F)C1 + [H] | 371 |
| C-H | C#CC1[CH]C(F)C(=O)CC1 + [H] | 421 |

### C#CC1CCC(=O)C(N(C)C)C1

| bond | radicals formed | bond dissociation enthalpy (kJ/mol) |
| --- | --- | --- |
| C-C | [C]#C + CN(C)C1C[CH]CCC1=O | 522 |
| C-N | C#CC1C[CH]C(=O)CC1 + C[N]C | 295 |
| C-N | C#CC1CCC(=O)C([N]C)C1 + [CH3] | 324 |
| C-H | [C]#CC1CCC(=O)C(N(C)C)C1 + [H] | 558 |
| C-H | C#C[C]1CCC(=O)C(N(C)C)C1 + [H] | 366 |
| C-H | C#CC1[CH]CC(=O)C(N(C)C)C1 + [H] | 418 |
| C-H | C#CC1C[CH]C(=O)C(N(C)C)C1 + [H] | 388 |
| C-H | C#CC1CCC(=O)[C](N(C)C)C1 + [H] | 332 |
| C-H | C#CC1CCC(=O)C(N([CH2])C)C1 + [H] | 391 |
| C-H | C#CC1[CH]C(N(C)C)C(=O)CC1 + [H] | 414 |

### C#CC1CCC(=O)C(N)C1

| bond | radicals formed | bond dissociation enthalpy (kJ/mol) |
| --- | --- | --- |
| C-C | [C]#C + NC1C[CH]CCC1=O | 520 |
| C-N | C#CC1C[CH]C(=O)CC1 + [NH2] | 332 |
| C-H | [C]#CC1CCC(=O)C(N)C1 + [H] | 557 |
| C-H | C#C[C]1CCC(=O)C(N)C1 + [H] | 367 |
| C-H | C#CC1[CH]CC(=O)C(N)C1 + [H] | 419 |
| C-H | C#CC1C[CH]C(=O)C(N)C1 + [H] | 396 |
| C-H | C#CC1CCC(=O)[C](N)C1 + [H] | 313 |
| N-H | C#CC1CCC(=O)C([NH])C1 + [H] | 420 |
| C-H | C#CC1[CH]C(N)C(=O)CC1 + [H] | 420 |

### C#CC1CCC(=O)C(NC(C)=O)C1

| bond | radicals formed | bond dissociation enthalpy (kJ/mol) |
| --- | --- | --- |
| C-C | [C]#C + CC(=O)NC1C[CH]CCC1=O | 519 |
| C-N | C#CC1C[CH]C(=O)CC1 + CC([NH])=O | 378 |
| C-N | C#CC1CCC(=O)C([NH])C1 + C[C]=O | 410 |
| C-C | C#CC1CCC(=O)C(N[C]=O)C1 + [CH3] | 372 |
| C-H | [C]#CC1CCC(=O)C(NC(C)=O)C1 + [H] | 558 |
| C-H | C#C[C]1CCC(=O)C(NC(C)=O)C1 + [H] | 367 |
| C-H | C#CC1[CH]CC(=O)C(NC(C)=O)C1 + [H] | 420 |
| C-H | C#CC1C[CH]C(=O)C(NC(C)=O)C1 + [H] | 388 |
| C-H | C#CC1CCC(=O)[C](NC(C)=O)C1 + [H] | 341 |
| N-H | C#CC1CCC(=O)C([N]C(C)=O)C1 + [H] | 460 |
| C-H | C#CC1CCC(=O)C(NC([CH2])=O)C1 + [H] | 412 |
| C-H | C#CC1[CH]C(NC(C)=O)C(=O)CC1 + [H] | 425 |

### C#CC1CCC(=O)C(OC(C)=O)C1

| bond | radicals formed | bond dissociation enthalpy (kJ/mol) |
| --- | --- | --- |
| C-C | [C]#C + CC(=O)OC1C[CH]CCC1=O | 519 |
| C-O | C#CC1C[CH]C(=O)CC1 + CC([O])=O | 339 |
| C-O | C#CC1CCC(=O)C([O])C1 + C[C]=O | 414 |
| C-C | C#CC1CCC(=O)C(O[C]=O)C1 + [CH3] | 400 |
| C-H | [C]#CC1CCC(=O)C(OC(C)=O)C1 + [H] | 558 |
| C-H | C#C[C]1CCC(=O)C(OC(C)=O)C1 + [H] | 367 |
| C-H | C#CC1[CH]CC(=O)C(OC(C)=O)C1 + [H] | 420 |
| C-H | C#CC1C[CH]C(=O)C(OC(C)=O)C1 + [H] | 393 |
| C-H | C#CC1CCC(=O)[C](OC(C)=O)C1 + [H] | 378 |
| C-H | C#CC1CCC(=O)C(OC([CH2])=O)C1 + [H] | 413 |
| C-H | C#CC1[CH]C(OC(C)=O)C(=O)CC1 + [H] | 423 |

### C#CC1CCC(=O)C(S(C)(=O)=O)C1

| bond | radicals formed | bond dissociation enthalpy (kJ/mol) |
| --- | --- | --- |
| C-C | [C]#C + CS(=O)(=O)C1C[CH]CCC1=O | 519 |
| C-S | C#CC1C[CH]C(=O)CC1 + C[S](=O)=O | 262 |
| C-S | C#CC1CCC(=O)C([S](=O)=O)C1 + [CH3] | 308 |
| C-H | [C]#CC1CCC(=O)C(S(C)(=O)=O)C1 + [H] | 558 |
| C-H | C#C[C]1CCC(=O)C(S(C)(=O)=O)C1 + [H] | 369 |
| C-H | C#CC1[CH]CC(=O)C(S(C)(=O)=O)C1 + [H] | 418 |
| C-H | C#CC1C[CH]C(=O)C(S(C)(=O)=O)C1 + [H] | 384 |
| C-H | C#CC1CCC(=O)[C](S(C)(=O)=O)C1 + [H] | 394 |
| C-H | C#CC1CCC(=O)C(S([CH2])(=O)=O)C1 + [H] | 438 |
| C-H | C#CC1[CH]C(S(C)(=O)=O)C(=O)CC1 + [H] | 412 |

### C#CC1CCC(=O)C(S)C1

| bond | radicals formed | bond dissociation enthalpy (kJ/mol) |
| --- | --- | --- |
| C-C | [C]#C + O=C1CC[CH]CC1S | 521 |
| C-S | C#CC1C[CH]C(=O)CC1 + [SH] | 278 |
| C-H | [C]#CC1CCC(=O)C(S)C1 + [H] | 558 |
| C-H | C#C[C]1CCC(=O)C(S)C1 + [H] | 368 |
| C-H | C#CC1[CH]CC(=O)C(S)C1 + [H] | 420 |
| C-H | C#CC1C[CH]C(=O)C(S)C1 + [H] | 387 |
| C-H | C#CC1CCC(=O)[C](S)C1 + [H] | 335 |
| S-H | C#CC1CCC(=O)C([S])C1 + [H] | 369 |
| C-H | C#CC1[CH]C(S)C(=O)CC1 + [H] | 416 |

### C#CC1CCC(=O)C(SC)C1

| bond | radicals formed | bond dissociation enthalpy (kJ/mol) |
| --- | --- | --- |
| C-C | [C]#C + CSC1C[CH]CCC1=O | 520 |
| C-S | C#CC1C[CH]C(=O)CC1 + C[S] | 273 |
| C-S | C#CC1CCC(=O)C([S])C1 + [CH3] | 315 |
| C-H | [C]#CC1CCC(=O)C(SC)C1 + [H] | 558 |
| C-H | C#C[C]1CCC(=O)C(SC)C1 + [H] | 367 |
| C-H | C#CC1[CH]CC(=O)C(SC)C1 + [H] | 417 |
| C-H | C#CC1C[CH]C(=O)C(SC)C1 + [H] | 393 |
| C-H | C#CC1CCC(=O)[C](SC)C1 + [H] | 350 |
| C-H | C#CC1CCC(=O)C(S[CH2])C1 + [H] | 403 |
| C-H | C#CC1[CH]C(SC)C(=O)CC1 + [H] | 413 |